Vibrations (calculated, isolated molecules, harmonic)

**CP(C)[C@@H]1C[C@@H]1C(F)F, C6H11F2P**

Vibrational wavenumbers, cm⁻¹: 55, 63, 109, 134, 196, 205, 212, 243, 261, 318, 384, 422, 548, 592, 660, 700, 733, 827, 856, 869, 885, 912, 970, 970, 985, 1068, 1074, 1092, 1123, 1132, 1199, 1228, 1317, 1318, 1334, 1341, 1387, 1467, 1468, 1473, 1477, 1482, 1506, 3026, 3028, 3113, 3114, 3114, 3124, 3129, 3133, 3139, 3183, 3236
Zero-point energy: 4.398 eV
Entropy at 298.15 K (vibrations below 60 cm^-1 counted as 60): 428.4 J/(mol K)
Rotational constants (GHz): 2.391, 0.842, 0.694

**CP(C)[C@@H]1C[C@H]1C(F)F, C6H11F2P**

Vibrational wavenumbers, cm⁻¹: 44, 75, 83, 134, 193, 197, 227, 241, 252, 319, 367, 446, 529, 648, 694, 728, 733, 809, 826, 870, 903, 927, 967, 983, 1012, 1024, 1078, 1097, 1123, 1136, 1184, 1232, 1274, 1317, 1332, 1382, 1410, 1447, 1465, 1469, 1478, 1480, 1500, 3026, 3029, 3097, 3115, 3115, 3128, 3128, 3141, 3147, 3171, 3242
Zero-point energy: 4.400 eV
Entropy at 298.15 K (vibrations below 60 cm^-1 counted as 60): 429.4 J/(mol K)
Rotational constants (GHz): 2.383, 0.774, 0.674

**CP(C)[C@@H]1C[C@@H]1C=O, C6H11OP**

Vibrational wavenumbers, cm⁻¹: 39, 80, 133, 184, 196, 210, 226, 262, 293, 371, 388, 519, 657, 698, 731, 825, 846, 864, 878, 905, 912, 968, 975, 1037, 1068, 1080, 1130, 1196, 1209, 1316, 1318, 1334, 1350, 1437, 1466, 1468, 1477, 1480, 1489, 1766, 2944, 3024, 3027, 3113, 3114, 3120, 3128, 3129, 3137, 3195, 3236
Zero-point energy: 4.274 eV
Entropy at 298.15 K (vibrations below 60 cm^-1 counted as 60): 409.0 J/(mol K)
Rotational constants (GHz): 2.897, 1.085, 0.889